**Heats of reaction (computed, gas phase, 298.15 K, machine-learned potential, ±1 kcal/mol)**

reaction: type | heat of reaction (kcal/mol) | ΔG (kcal/mol)
- ON(C#Cc1ccnc2cnncc12)C1CC1 + nitric acid, O[N+](=O)[O-] -> O=[N+]([O-])c1cnc2cnncc2c1C#CN(O)C1CC1 + water, O: nitration of the aromatic ring with nitric acid | -24.3 | -22.8
- ON(C#Cc1ccnc2cnncc12)C1CC1 + chlorine, ClCl -> ON(C#Cc1cc(Cl)nc2cnncc12)C1CC1 + hydrogen chloride, Cl: chlorination of the aromatic ring | -30.6 | -30.0